Computed positions (Å), relaxed molecules. Atoms in the order of the SMILES, hydrogens last

| atom | x (Å) | y (Å) | z (Å) |
| --- | --- | --- | --- |
| C1 | -2.134 | -0.252 | 1.472 |
| S2 | -1.906 | -0.947 | -0.170 |
| C3 | -0.292 | -0.369 | -0.490 |
| C4 | 0.594 | 0.380 | 0.258 |
| C5 | 1.721 | 0.492 | -0.581 |
| O6 | 2.854 | 1.149 | -0.265 |
| N7 | 1.572 | -0.118 | -1.739 |
| N8 | 0.319 | -0.644 | -1.662 |
| H9 | -3.131 | -0.548 | 1.786 |
| H10 | -2.072 | 0.833 | 1.439 |
| H11 | -1.401 | -0.656 | 2.163 |
| H12 | 0.467 | 0.783 | 1.246 |
| H13 | 3.449 | 1.063 | -1.018 |
| H14 | -0.043 | -1.166 | -2.436 |

SMILES: CSc1cc(O)n[nH]1


| atom | x (Å) | y (Å) | z (Å) |
| --- | --- | --- | --- |
| N1 | 1.158 | 0.729 | 1.422 |
| C2 | 0.194 | -0.081 | 0.717 |
| C3 | 0.877 | -0.859 | -0.401 |
| O4 | 1.947 | -1.404 | -0.342 |
| N5 | 0.025 | -0.846 | -1.488 |
| C6 | -1.078 | -0.013 | -1.343 |
| O7 | -1.968 | 0.110 | -2.135 |
| C8 | -0.870 | 0.722 | -0.024 |
| Br9 | -2.516 | 0.945 | 0.946 |
| H10 | 2.011 | 0.197 | 1.546 |
| H11 | 0.815 | 0.983 | 2.337 |
| H12 | -0.306 | -0.837 | 1.336 |
| H13 | 0.203 | -1.366 | -2.333 |
| H14 | -0.494 | 1.720 | -0.239 |

SMILES: N[C@@H]1C(=O)NC(=O)[C@H]1Br


| atom | x (Å) | y (Å) | z (Å) |
| --- | --- | --- | --- |
| C1 | 0.316 | -0.139 | 2.302 |
| S2 | 1.449 | -0.928 | 1.116 |
| Si3 | 0.034 | -1.476 | -0.367 |
| C4 | -0.865 | 0.004 | -1.054 |
| Si5 | 0.246 | 1.456 | -1.450 |
| H6 | -0.066 | 0.799 | 1.906 |
| H7 | 0.890 | 0.064 | 3.201 |
| H8 | -0.508 | -0.803 | 2.552 |
| H9 | -0.939 | -2.431 | 0.207 |
| H10 | 0.825 | -2.134 | -1.423 |
| H11 | -1.634 | 0.329 | -0.349 |
| H12 | -1.386 | -0.311 | -1.963 |
| H13 | -0.464 | 2.424 | -2.312 |
| H14 | 1.458 | 0.998 | -2.159 |
| H15 | 0.646 | 2.144 | -0.207 |

SMILES: CS[SiH2]C[SiH3]